# Isomers, computed (isolated molecules, 298.15 K, from a machine-learned potential, ±1.2 kJ/mol)

## C6H7FO

isomer: relative enthalpy (kJ/mol)
- FCCc1ccco1: 0.0
- CC#CCC(=O)CF: 117.0
- CC(=O)CC#CCF: 117.9

## C9H15NO2S

- O/N=C\[C@@H]1CC[C@H]2COCC[C@@H]2S1: 0.0
- O/N=C\[C@@H]1CC[C@@H]2COCC[C@H]2S1: 0.5
- O/N=C\[C@@H]1CC[C@@H]2COCC[C@@H]2S1: 8.8
- O/N=C/[C@@H]1CC[C@H]2COCC[C@H]2S1: 22.0

## C12H15BrN2O6S3

- CC(=O)[C@@]1(C(N)=O)C[C@@](/C(S)=N/O)(S(=O)(=O)CCOC#CS)[C@@H]1Br: 0.0
- CC(=O)[C@@]1(C(N)=O)C[C@](/C(S)=N/O)(S(=O)(=O)CCOC#CS)[C@@H]1Br: 4.5
- CC(=O)[C@@]1(C(N)=O)C[C@@](/C(S)=N/O)(S(=O)(=O)CCOC#CS)[C@H]1Br: 8.0
- CC(=O)[C@@]1(C(N)=O)C[C@@](/C(S)=N\O)(S(=O)(=O)CCOC#CS)[C@@H]1Br: 26.2

## C6H13N3O2

- N[C@@H]1CCC[C@H](N[N+](=O)[O-])C1: 0.0
- N[C@@H]1CCC[C@@H](N[N+](=O)[O-])C1: 3.1